## Geometry (calculated, gas phase, Å, at the energy minimum)

23
C8H13NO
H -3.5502 0.9407 -2.2445
H -1.6927 0.1172 0.9187
O -2.0781 -0.4585 -1.6123
H 1.6422 -1.9595 2.3858
C 1.3959 -0.9822 1.9925
H 0.7890 -1.9815 -0.9790
H 3.0634 1.7792 0.6128
H 2.9278 1.5374 -1.1178
C 0.3569 0.5019 0.3380
H -0.7646 -1.9995 -0.1830
C -3.0793 0.5337 -1.3595
H 2.8678 0.1368 -0.0190
N 1.1421 1.4118 -0.0842
C 2.5730 1.1786 -0.1535
C -1.6725 0.8139 -1.0915
H 0.5752 -2.9579 0.4842
C 0.7411 -0.8520 0.8368
C 0.3095 -2.0200 0.0007
H -1.2513 1.8225 0.7218
H -3.7370 0.3123 -0.5280
H -1.1216 1.4216 -1.8000
C -1.1261 0.8212 0.3087
H 1.6894 -0.1178 2.5723
SMILES: C=C(C)/C(C[C@@H]1CO1)=N\C

21
C5H9NO4S2
H -0.4536 0.5837 -1.2269
C 0.3731 -0.4239 1.4166
H -2.4400 -1.5412 -0.6970
H 1.3074 2.3874 1.3881
C -1.9442 -1.1482 -3.8501
S -1.1237 0.3844 0.8552
H 0.4009 -0.3452 2.5022
O -2.1897 -0.3301 1.4720
H 3.0651 2.1529 1.1076
O -0.9268 1.7803 1.0619
H 2.3228 1.5446 2.6130
C 2.1637 1.7417 1.5568
C -1.5455 -1.2098 -1.2187
N -1.2252 0.1400 -0.7395
S 1.8985 0.2118 0.7309
H 0.3456 -1.4761 1.1342
C -1.7780 -1.1757 -2.6586
O 2.9199 -0.7095 1.1220
H -0.7406 -1.9200 -1.0068
H -2.0965 -1.1224 -4.9005
O 1.6667 0.4749 -0.6624
SMILES: C#CCNS(=O)(=O)CS(C)(=O)=O

14
C6H5F2N
F -0.6198 -0.7303 -2.7120
H 2.0060 1.5543 2.0322
H -2.1565 -0.2265 -1.5719
H 0.6093 1.2506 -1.8148
C -0.3044 -0.6065 0.8547
N 1.3742 1.4920 0.0793
C -1.2037 -0.7487 -1.4870
H -0.9468 -1.4255 1.1436
H 0.5622 -0.3107 2.8032
F -1.4774 -2.0443 -1.1839
C 0.5331 0.0096 1.7724
C 0.5667 0.8903 -0.7957
C -0.2881 -0.1556 -0.4589
C 1.3450 1.0511 1.3390
SMILES: 3-difluoromethylpyridine, FC(F)c1cccnc1

33
C10H13F3N6O
C 0.6066 -3.2501 -1.3681
C 2.9723 -2.5562 -0.8880
N 3.5697 -1.5600 -0.3092
H -2.8322 -1.4703 -1.1348
N 2.5875 -0.6928 0.1346
H -4.0765 -0.2742 -0.7821
N -2.3025 0.5188 -1.5601
N 0.1425 -0.7494 0.0292
H -2.7895 2.2038 -0.4228
C -0.0870 0.4189 0.5481
H 2.1214 4.1913 1.9432
C 1.4150 -1.1933 -0.1876
F -0.1498 -2.6258 -2.2580
C -1.9236 1.5755 -0.6353
H 1.8644 0.8599 0.8209
C -2.4971 -0.3206 0.7208
H -1.6101 1.5220 1.5303
N 0.9314 1.2634 0.9175
C -1.5125 0.8562 0.6807
H -1.1420 2.2085 -1.0497
H 2.5668 2.6115 2.6249
C 2.2135 3.1316 1.7352
H -1.4557 0.0863 -1.9081
C 0.8649 2.5935 1.3358
H 2.9434 2.9674 0.9435
H -2.0236 -1.2289 1.0823
N 1.6097 -2.3894 -0.8464
F 1.1991 -4.2778 -1.9658
C -3.0058 -0.4733 -0.7366
H 3.4504 -3.4017 -1.3459
O -0.1521 3.2443 1.3726
F -0.1798 -3.7166 -0.4124
H -3.3187 -0.0728 1.3912
SMILES: CC(=O)N/C(=N\c1nncn1C(F)(F)F)[C@@H]1CCNC1

45
C14H26N2O2S
H 1.6173 -2.6088 -0.9853
H -2.6226 -0.3258 0.8324
C 4.6041 -2.5509 -1.9317
C -0.0824 0.0270 -0.0948
C 2.2149 -2.1188 -1.7534
H 4.7028 -3.4975 -1.3956
C 2.5030 -3.0660 -2.9422
H -5.2243 2.0258 1.7576
C -1.3632 0.7272 -0.5288
H -1.9469 3.0992 4.2547
H -2.3535 1.3863 4.1461
H 4.4199 -3.6197 -3.8451
H -4.0365 1.3463 -0.1244
O -0.0735 -1.3150 -2.6554
H -3.0253 2.6547 0.4583
H 5.5910 -2.0955 -1.9895
H 3.6393 -1.6938 -0.1434
H 3.7527 -0.6122 -1.5255
H 0.6588 1.6148 1.1247
N 1.0745 0.1720 -0.9734
H -1.3970 0.1008 2.6643
H -3.5704 3.6797 2.5605
H 1.8162 -2.9129 -3.7721
C -3.6386 2.6905 3.0192
C 3.9652 -2.7978 -3.2949
C 0.1829 0.6412 1.2769
C -4.2048 1.7156 1.9928
O 1.9480 0.0012 -3.2622
C -2.2162 0.6872 0.7376
H -0.3494 2.3851 2.9309
H 2.3818 -4.0948 -2.6026
H 0.8450 0.0363 1.8942
H -1.1271 1.7663 -0.7825
S 1.2046 -0.7687 -2.3097
C 3.5863 -1.6475 -1.2286
H -4.3290 2.7732 3.8622
N -1.2540 2.1924 2.5232
H -1.8303 0.2586 -1.3921
H -4.2825 0.7144 2.4299
H 1.3218 1.1256 -1.2036
C -3.3897 1.6538 0.7003
C -2.2708 2.3183 3.5659
H 4.0353 -1.8957 -3.9038
H -0.2757 -1.0432 0.0033
C -1.2013 0.8712 1.9054
SMILES: O=S(=O)(N[C@@H]1C[C@@H]2CCCCN[C@@H]2C1)C1CCCC1

33
C14H15N3O
C 2.2721 -0.9374 2.4011
H -2.1682 -0.7643 3.5596
H 2.1552 -1.4040 -0.2826
C 1.0322 -0.2234 -1.5693
C 1.7424 -1.0464 4.7620
H -0.5824 1.0917 -1.0810
C 2.6818 -1.0199 3.7110
C -1.4047 -0.7799 2.7908
H -1.2834 1.5719 -4.8536
C -0.1242 0.6309 -1.9633
H -2.9850 0.3066 -3.8575
C 0.3523 -0.7999 0.7718
H 3.0045 -0.9042 1.6087
H -1.6335 -0.8898 -2.0331
C 0.8936 -0.8821 2.0986
H 1.7798 -0.3375 -2.3461
N -0.9420 -0.7112 0.5355
N -1.6673 1.9217 -3.9841
C -2.2547 0.8144 -3.2296
H -1.0675 3.0092 -2.3457
H -0.1233 3.2994 -3.8314
C -0.6178 2.5427 -3.2291
H 2.0867 -1.1138 5.7840
H 3.7369 -1.0634 3.9409
C -0.0367 -0.8897 3.1503
N -1.8378 -0.6798 1.5625
C 0.3986 -0.9784 4.4888
C 1.2426 -0.8340 -0.3961
H -2.7965 1.2443 -2.3834
C -1.1991 -0.1563 -2.7108
H -0.7304 -0.6810 -3.5479
H -0.3332 -0.9894 5.2853
O 0.4089 1.6528 -2.8064
SMILES: C(=C/[C@@H]1CCNCO1)/c1nncc2ccccc12